Computed conformers (isolated molecules, atoms numbered as in the SMILES, hydrogens last, ±0.1 kcal/mol):

**CC(=O)[C@@H]1OCC[C@@H](NC(=O)C/C=N/OC=O)Cc2ncncc21**

conformer: shape | relative energy (kcal/mol)
1: C1-C2-C4-O5 33°; C7-C8-N9-C10 -75°; C8-N9-C10-O11 2°; N9-C10-C12-C13 8°; C10-C12-C13-N14 2°; hydrogen bond N9-H···N14 1.97 Å | 0.00
2: C1-C2-C4-O5 33°; C7-C8-N9-C10 -74°; C8-N9-C10-O11 -2°; N9-C10-C12-C13 39°; C10-C12-C13-N14 -98° | 0.20
3: C1-C2-C4-O5 31°; C7-C8-N9-C10 -75°; C8-N9-C10-O11 -1°; N9-C10-C12-C13 -132°; C10-C12-C13-N14 125° | 1.63
4: C1-C2-C4-O5 34°; C7-C8-N9-C10 -159°; C8-N9-C10-O11 11°; N9-C10-C12-C13 -140°; C10-C12-C13-N14 128° | 3.51
5: C1-C2-C4-O5 -2°; C7-C8-N9-C10 -76°; C8-N9-C10-O11 2°; N9-C10-C12-C13 -142°; C10-C12-C13-N14 126° | 5.80

**CC(=O)[C@@H]1OCC[C@H](NC(=O)C/C=N/OC=O)Cc2ncncc21**

1: C1-C2-C4-O5 -15°; C7-C8-N9-C10 77°; C8-N9-C10-O11 2°; N9-C10-C12-C13 -142°; C10-C12-C13-N14 130° | 0.00
2: C1-C2-C4-O5 -13°; C7-C8-N9-C10 77°; C8-N9-C10-O11 1°; N9-C10-C12-C13 -138°; C10-C12-C13-N14 127° | 0.00
3: C1-C2-C4-O5 10°; C7-C8-N9-C10 72°; C8-N9-C10-O11 10°; N9-C10-C12-C13 76°; C10-C12-C13-N14 -94°; hydrogen bond N9-H···N20 2.27 Å | 0.62
4: C1-C2-C4-O5 -13°; C7-C8-N9-C10 77°; C8-N9-C10-O11 2°; N9-C10-C12-C13 -142°; C10-C12-C13-N14 131° | 1.35
5: C1-C2-C4-O5 -163°; C7-C8-N9-C10 74°; C8-N9-C10-O11 4°; N9-C10-C12-C13 68°; C10-C12-C13-N14 -104°; hydrogen bond N9-H···N20 2.26 Å | 2.27